**Conformers, calculated (isolated molecules, atoms numbered as in the SMILES, hydrogens last, ±0.4 kJ/mol)**

N[C@@H](C(=O)NCCO)c1ccccc1

conformer: shape | relative energy (kJ/mol)
- 1: H15-N1-C2-C3 40°; N1-C2-C3-O4 -37°; C2-C3-N5-C6 173°; C3-N5-C6-C7 68°; N5-C6-C7-O8 -85°; hydrogen bond O8-H···O4 1.87 Å | 0.0
- 2: H15-N1-C2-C3 156°; N1-C2-C3-O4 171°; C2-C3-N5-C6 178°; C3-N5-C6-C7 64°; N5-C6-C7-O8 -85°; hydrogen bond N5-H···N1 2.11 Å; hydrogen bond O8-H···O4 1.85 Å | 2.6
- 3: H15-N1-C2-C3 -36°; N1-C2-C3-O4 32°; C2-C3-N5-C6 -167°; C3-N5-C6-C7 -70°; N5-C6-C7-O8 85°; hydrogen bond O8-H···O4 1.87 Å | 5.7
- 4: H15-N1-C2-C3 156°; N1-C2-C3-O4 -34°; C2-C3-N5-C6 -180°; C3-N5-C6-C7 -82°; N5-C6-C7-O8 -61° | 6.2
- 5: H15-N1-C2-C3 30°; N1-C2-C3-O4 -11°; C2-C3-N5-C6 -177°; C3-N5-C6-C7 -63°; N5-C6-C7-O8 88°; hydrogen bond O8-H···O4 1.87 Å | 6.9

N[C@@H](C(=O)NCCO)c1ccco1

- 1: H14-N1-C2-C3 88°; N1-C2-C3-O4 -166°; C2-C3-N5-C6 173°; C3-N5-C6-C7 67°; N5-C6-C7-O8 -83°; hydrogen bond N5-H···N1 2.12 Å; hydrogen bond O8-H···O4 1.85 Å | 0.0
- 2: H14-N1-C2-C3 36°; N1-C2-C3-O4 -23°; C2-C3-N5-C6 172°; C3-N5-C6-C7 69°; N5-C6-C7-O8 -84°; hydrogen bond O8-H···O4 1.88 Å | 4.9
- 3: H14-N1-C2-C3 34°; N1-C2-C3-O4 -16°; C2-C3-N5-C6 -170°; C3-N5-C6-C7 73°; N5-C6-C7-O8 56° | 7.5
- 4: H14-N1-C2-C3 161°; N1-C2-C3-O4 171°; C2-C3-N5-C6 -172°; C3-N5-C6-C7 89°; N5-C6-C7-O8 61° | 10.6

N[C@@H](C(=O)NCCc1ccccc1)C1CC1

- 1: H17-N1-C2-C3 -169°; N1-C2-C3-O4 -155°; C2-C3-N5-C6 -170°; C3-N5-C6-C7 63°; N5-C6-C7-C8 49°; hydrogen bond N5-H···N1 2.16 Å | 0.0
- 2: H17-N1-C2-C3 163°; N1-C2-C3-O4 164°; C2-C3-N5-C6 173°; C3-N5-C6-C7 -66°; N5-C6-C7-C8 -51°; hydrogen bond N5-H···N1 2.13 Å | 3.5
- 3: H17-N1-C2-C3 -162°; N1-C2-C3-O4 -158°; C2-C3-N5-C6 -170°; C3-N5-C6-C7 65°; N5-C6-C7-C8 51°; hydrogen bond N5-H···N1 2.12 Å | 4.7
- 4: H17-N1-C2-C3 -83°; N1-C2-C3-O4 173°; C2-C3-N5-C6 -173°; C3-N5-C6-C7 76°; N5-C6-C7-C8 60° | 8.4
- 5: H17-N1-C2-C3 -91°; N1-C2-C3-O4 176°; C2-C3-N5-C6 -179°; C3-N5-C6-C7 -85°; N5-C6-C7-C8 -61°; hydrogen bond N5-H···N1 2.09 Å | 8.6

N[C@@H](C(=O)NCCc1ccccc1)[N+](=O)[O-]

- 1: H17-N1-C2-C3 -66°; N1-C2-C3-O4 151°; C2-C3-N5-C6 169°; C3-N5-C6-C7 -64°; N5-C6-C7-C8 -48° | 0.0
- 2: H17-N1-C2-C3 1°; N1-C2-C3-O4 -5°; C2-C3-N5-C6 -174°; C3-N5-C6-C7 77°; N5-C6-C7-C8 59°; hydrogen bond N1-H···O4 2.11 Å; hydrogen bond N5-H···O16 2.17 Å | 4.8
- 3: H17-N1-C2-C3 169°; N1-C2-C3-O4 157°; C2-C3-N5-C6 -171°; C3-N5-C6-C7 73°; N5-C6-C7-C8 56° | 7.2
- 4: H17-N1-C2-C3 169°; N1-C2-C3-O4 158°; C2-C3-N5-C6 -176°; C3-N5-C6-C7 81°; N5-C6-C7-C8 -178° | 10.3
- 5: H17-N1-C2-C3 -71°; N1-C2-C3-O4 157°; C2-C3-N5-C6 -166°; C3-N5-C6-C7 106°; N5-C6-C7-C8 -52° | 10.5

N[C@@H](C(=O)NCCl)c1ccc([N+](=O)[O-])cc1

- 1: H17-N1-C2-C3 -171°; N1-C2-C3-O4 -156°; C2-C3-N5-C6 -176°; C3-N5-C6-Cl7 92°; N1-C2-C8-C9 160° | 0.0
- 2: H17-N1-C2-C3 159°; N1-C2-C3-O4 163°; C2-C3-N5-C6 174°; C3-N5-C6-Cl7 -89°; N1-C2-C8-C9 99°; hydrogen bond N5-H···N1 2.14 Å | 5.2
- 3: H17-N1-C2-C3 158°; N1-C2-C3-O4 170°; C2-C3-N5-C6 -170°; C3-N5-C6-Cl7 90°; N1-C2-C8-C9 98° | 6.3

N[C@@H](C(=O)NCO)C(F)F

- 1: H11-N1-C2-C3 -82°; N1-C2-C3-O4 171°; C2-C3-N5-C6 -175°; C3-N5-C6-O7 64°; N5-C6-O7-H17 -68° | 0.0
- 2: H11-N1-C2-C3 -82°; N1-C2-C3-O4 163°; C2-C3-N5-C6 178°; C3-N5-C6-O7 -65°; N5-C6-O7-H17 68° | 0.9
- 3: H11-N1-C2-C3 -67°; N1-C2-C3-O4 140°; C2-C3-N5-C6 176°; C3-N5-C6-O7 -64°; N5-C6-O7-H17 70° | 14.2
- 4: H11-N1-C2-C3 -71°; N1-C2-C3-O4 119°; C2-C3-N5-C6 5°; C3-N5-C6-O7 83°; N5-C6-O7-H17 -69°; hydrogen bond O7-H···N1 2.02 Å | 18.0